**Electron affinities of radicals, computed (isolated molecules, 298.15 K, ±1.9 kJ/mol)**

radical	anion	electron affinity (kJ/mol)
CC(C)OP([O])(=O)O	CC(C)OP(=O)([O-])O	411
CC(C)OS([O])(=O)=O	CC(C)OS(=O)(=O)[O-]	455
CC(C)P([O])(=O)O	CC(C)P(=O)([O-])O	403